Bond lengths and angles of CN(c1ccnnn1)[C@@H]1CC[C@@H]2C[C@@H]3CC[C@H]3[C@H]2CCN1 (computed, gas phase, atoms numbered as in the SMILES, hydrogens last)

bond	length (Å)
C1-N2	1.453
N2-C3	1.357
C3:C4	1.406
C4:C5	1.371
C5:N6	1.342
N6:N7	1.318
N7:N8	1.315
N2-C9	1.482
C9-C10	1.528
C10-C11	1.529
C11-C12	1.521
C12-C13	1.564
C13-C14	1.515
C14-C15	1.550
C15-C16	1.568
C16-C17	1.550
C17-C18	1.526
C18-C19	1.523
C19-C20	1.528
C20-N21	1.464
N8:C3	1.354
N21-C9	1.438
C18-C12	1.583
C17-C14	1.508

angle	value (degrees)
C1-N2-C3	120.2
C1-N2-C9	118.8
C3-N2-C9	119.6
N2-C3-C4	124.0
N2-C3-N8	117.1
C4-C3-N8	118.9
C3-C4-C5	115.6
C4-C5-N6	123.7
C5-N6-N7	117.9
N6-N7-N8	122.6
N7-N8-C3	121.3
N2-C9-C10	110.4
N2-C9-N21	113.0
C10-C9-N21	113.5